**Calculated isomers (isolated molecules, 298.15 K)**

**C6H6F2N4O2S (±3 kJ/mol)**

isomer: enthalpy above the lowest of these (kJ/mol)
N[C@@H]1S[C@@]1(NC(=O)c1cnno1)C(F)F: 0
CC(=O)/C(O)=C(\F)[C@@H](F)Sc1nnn[nH]1: 35

**C12H24N2O4S2 (±1.3 kJ/mol)**

O=S(=O)(N[C@@H]1CCC[C@H](O)[C@@]1(S)NO)C1CCCCC1: 0
O=S(=O)(N[C@@H]1CCC[C@@H](O)[C@@]1(S)NO)C1CCCCC1: 7
O=S(=O)(N[C@@H]1CCC[C@H](O)[C@]1(S)NO)C1CCCCC1: 21
O=S(=O)(N[C@@H]1CCC[C@@H](O)[C@]1(S)NO)C1CCCCC1: 28

**C4H6ClNO2 (±0.8 kJ/mol)**

O=C(CCO)/N=C\Cl: 0
O=C(CCO)/N=C/Cl: 6

**C16H24N4OS2 (±1.4 kJ/mol)**

O/N=C(/CS[C@@H]1CCC[C@]23NCC[C@@H]2CCC[C@H]13)c1nncs1: 0
O/N=C(/CS[C@@H]1CCC[C@]23NCC[C@H]2CCC[C@@H]13)c1nncs1: 5
O/N=C(/CS[C@@H]1CCC[C@@]23NCC[C@H]2CCC[C@@H]13)c1nncs1: 34
O/N=C(/CS[C@@H]1CCC[C@]23NCC[C@@H]2CCC[C@@H]13)c1nncs1: 69

**C4H5Cl2N (±1.4 kJ/mol)**

N#CC[C@@H](Cl)CCl: 0
N#CCCC(Cl)Cl: 6
N#CC(CCl)CCl: 12
N#C[C@@H](Cl)CCCl: 18

**C6H10N2 (±0.8 kJ/mol)**

N/N=C/C=C/C1CC1: 0
N/N=C\C=C/C1CC1: 7
N/N=C/C=C\C1CC1: 7
N/N=C\C=C\C1CC1: 8

**C7H9N7O2 (±1.1 kJ/mol)**

C#CN1CO[C@@H](NC(=O)c2nnn[nH]2)[C@@H]1N: 0
C#CN1CO[C@@H](NC(=O)c2nnn[nH]2)[C@H]1N: 9

**C20H19NOS (±1.4 kJ/mol)**

CSc1ccc(C(=O)/C(=N\c2ccccc2)[C@@]23CC[C@@H]2C3)cc1: 0
CSc1ccc(C(=O)/C(=N/c2ccccc2)[C@@]23CC[C@@H]2C3)cc1: 6